## Effects of one substituent, calculated (gas phase, 298.15 K, from a machine-learned potential, ±2 kJ/mol)

### Bond dissociation enthalpy

substituent	molecule	product	bond dissociation enthalpy (kJ/mol)
propynyl	CC#CC(C=O)CCF	CC#C[CH]CCF + [CH]=O	299
cyano	N#CC(C=O)CCF	N#C[CH]CCF + [CH]=O	306
H	O=CCCCF	[CH]=O + [CH2]CCF	353
cyclobutyl	O=CC(CCF)C1CCC1	[CH]=O + FCC[CH]C1CCC1	345
methyl	CC(C=O)CCF	C[CH]CCF + [CH]=O	346
dimethylphosphino	CP(C)C(C=O)CCF	CP(C)[CH]CCF + [CH]=O	334
mercapto	O=CC(S)CCF	[CH]=O + FCC[CH]S	326
carbamoyl	NC(=O)C(C=O)CCF	NC(=O)[CH]CCF + [CH]=O	326

### Deprotonation enthalpy

substituent	molecule	product	deprotonation enthalpy (kJ/mol)
tert-butyl	C=Cc1cccc(NCC(C)(C)C)c1	C=Cc1cccc([N-]CC(C)(C)C)c1	1498
H	C=Cc1cccc(NC)c1	C=Cc1cccc([N-]C)c1	1517
mercapto	C=Cc1cccc(NCS)c1	C=Cc1cccc([N-]CS)c1	1484
formyl	C=Cc1cccc(NCC=O)c1	C=Cc1cccc([N-]CC=O)c1	1480
ethynyl	C#CCNc1cccc(C=C)c1	C#CC[N-]c1cccc(C=C)c1	1497
acetyl	C=Cc1cccc(NCC(C)=O)c1	C=Cc1cccc([N-]CC(C)=O)c1	1487
acetamido	C=Cc1cccc(NCNC(C)=O)c1	C=Cc1cccc([N-]CNC(C)=O)c1	1487
amino	C=Cc1cccc(NCN)c1	C=Cc1cccc([N-]CN)c1	1504
carbamoyl	C=Cc1cccc(NCC(N)=O)c1	C=Cc1cccc([N-]CC(N)=O)c1	1477
carboxy	C=Cc1cccc(NCC(=O)O)c1	C=Cc1cccc([N-]CC(=O)O)c1	1432
nitro	C=Cc1cccc(NC[N+](=O)[O-])c1	C=Cc1cccc([N-]C[N+](=O)[O-])c1	1455
trifluoromethyl	C=Cc1cccc(NCC(F)(F)F)c1	C=Cc1cccc([N-]CC(F)(F)F)c1	1466
vinyl	C=CCNc1cccc(C=C)c1	C=CC[N-]c1cccc(C=C)c1	1506
hydroxy	C=Cc1cccc(NCO)c1	C=Cc1cccc([N-]CO)c1	1494
cyclopropyl	C=Cc1cccc(NCC2CC2)c1	C=Cc1cccc([N-]CC2CC2)c1	1509
methyl	C=Cc1cccc(NCC)c1	C=Cc1cccc([N-]CC)c1	1512
hydroxymethyl	C=Cc1cccc(NCCO)c1	C=Cc1cccc([N-]CCO)c1	1476
fluoro	C=Cc1cccc(NCF)c1	C=Cc1cccc([N-]CF)c1	1487
dimethylamino	C=Cc1cccc(NCN(C)C)c1	C=Cc1cccc([N-]CN(C)C)c1	1501
ethyl	C=Cc1cccc(NCCC)c1	C=Cc1cccc([N-]CCC)c1	1509
benzyl	C=Cc1cccc(NCCc2ccccc2)c1	C=Cc1cccc([N-]CCc2ccccc2)c1	1505
methoxycarbonyl	C=Cc1cccc(NCC(=O)OC)c1	C=Cc1cccc([N-]CC(=O)OC)c1	1502
acetoxy	C=Cc1cccc(NCOC(C)=O)c1	C=Cc1cccc([N-]COC(C)=O)c1	1488
methylsulfonyl	C=Cc1cccc(NCS(C)(=O)=O)c1	C=Cc1cccc([N-]CS(C)(=O)=O)c1	1449
phenyl	C=Cc1cccc(NCc2ccccc2)c1	C=Cc1cccc([N-]Cc2ccccc2)c1	1500
isopropyl	C=Cc1cccc(NCC(C)C)c1	C=Cc1cccc([N-]CC(C)C)c1	1505
methylthio	C=Cc1cccc(NCSC)c1	C=Cc1cccc([N-]CSC)c1	1484
cyano	C=Cc1cccc(NCC#N)c1	C=Cc1cccc([N-]CC#N)c1	1461
aminomethyl	C=Cc1cccc(NCCN)c1	C=Cc1cccc([N-]CCN)c1	1499
methoxy	C=Cc1cccc(NCOC)c1	C=Cc1cccc([N-]COC)c1	1501

### Proton affinity

substituent	molecule	product	proton affinity (kJ/mol)
acetyl	CC(=O)c1cc(C(F)(F)F)no1	CC(=O)c1cc(C(F)(F)F)[nH+]o1	795
methylsulfonyl	CS(=O)(=O)c1cc(C(F)(F)F)no1	CS(=O)(=O)c1cc(C(F)(F)F)[nH+]o1	777
acetoxy	CC(=O)Oc1cc(C(F)(F)F)no1	CC(=O)Oc1cc(C(F)(F)F)[nH+]o1	831
carbamoyl	NC(=O)c1cc(C(F)(F)F)no1	NC(=O)c1cc(C(F)(F)F)[nH+]o1	793
methoxycarbonyl	COC(=O)c1cc(C(F)(F)F)no1	COC(=O)c1cc(C(F)(F)F)[nH+]o1	802
benzyl	FC(F)(F)c1cc(Cc2ccccc2)on1	FC(F)(F)c1cc(Cc2ccccc2)o[nH+]1	841
amino	Nc1cc(C(F)(F)F)no1	Nc1cc(C(F)(F)F)[nH+]o1	858
hydroxymethyl	OCc1cc(C(F)(F)F)no1	OCc1cc(C(F)(F)F)[nH+]o1	826
H	FC(F)(F)c1ccon1	FC(F)(F)c1cco[nH+]1	803
chloro	FC(F)(F)c1cc(Cl)on1	FC(F)(F)c1cc(Cl)o[nH+]1	795
hydroxy	Oc1cc(C(F)(F)F)no1	Oc1cc(C(F)(F)F)[nH+]o1	819
trifluoromethyl	FC(F)(F)c1cc(C(F)(F)F)on1	FC(F)(F)c1cc(C(F)(F)F)o[nH+]1	767
vinyl	C=Cc1cc(C(F)(F)F)no1	C=Cc1cc(C(F)(F)F)[nH+]o1	829
phenyl	FC(F)(F)c1cc(-c2ccccc2)on1	FC(F)(F)c1cc(-c2ccccc2)o[nH+]1	847
fluoro	Fc1cc(C(F)(F)F)no1	Fc1cc(C(F)(F)F)[nH+]o1	783
tert-butyl	CC(C)(C)c1cc(C(F)(F)F)no1	CC(C)(C)c1cc(C(F)(F)F)[nH+]o1	842